Conformers, computed (gas phase, atoms numbered as in the SMILES, hydrogens last, machine-learned potential, ±0.4 kJ/mol)

O=S(=O)(C1CCCC1)N(c1cccnc1)C(F)(F)F

| conformer | shape | relative energy (kJ/mol) |
| --- | --- | --- |
| 1 | O1-S2-C4-C5 172°; O1-S2-N9-C10 119°; S2-N9-C10-C11 -68°; S2-N9-C16-F17 -41° | 0.0 |
| 2 | O1-S2-C4-C5 72°; O1-S2-N9-C10 -7°; S2-N9-C10-C11 -67°; S2-N9-C16-F17 -42° | 0.6 |
| 3 | O1-S2-C4-C5 53°; O1-S2-N9-C10 162°; S2-N9-C10-C11 -73°; S2-N9-C16-F17 64° | 3.3 |
| 4 | O1-S2-C4-C5 46°; O1-S2-N9-C10 10°; S2-N9-C10-C11 -114°; S2-N9-C16-F17 -80° | 3.5 |

O=S(=O)(C1CCCCC1)[C@]1(COC(F)F)CCS1

| conformer | shape | relative energy (kJ/mol) |
| --- | --- | --- |
| 1 | O1-S2-C4-C5 -58°; O1-S2-C10-C11 -62°; S2-C10-C11-O12 -80°; C10-C11-O12-C13 171°; C11-O12-C13-F14 55°; S2 on C4 axial | 0.0 |
| 2 | O1-S2-C4-C5 109°; O1-S2-C10-C11 46°; S2-C10-C11-O12 -172°; C10-C11-O12-C13 172°; C11-O12-C13-F14 -175°; S2 on C4 equatorial | 1.6 |
| 3 | O1-S2-C4-C5 70°; O1-S2-C10-C11 157°; S2-C10-C11-O12 40°; C10-C11-O12-C13 70°; C11-O12-C13-F14 178°; S2 on C4 equatorial | 1.6 |
| 4 | O1-S2-C4-C5 -63°; O1-S2-C10-C11 -65°; S2-C10-C11-O12 178°; C10-C11-O12-C13 177°; C11-O12-C13-F14 57°; S2 on C4 axial | 5.4 |
| 5 | O1-S2-C4-C5 -37°; O1-S2-C10-C11 -44°; S2-C10-C11-O12 -170°; C10-C11-O12-C13 -162°; C11-O12-C13-F14 173°; S2 on C4 equatorial | 7.4 |

O=S(=O)(C1CCCCC1)[C@]12CCCO[C@H]1CCC2

| conformer | shape | relative energy (kJ/mol) |
| --- | --- | --- |
| 1 | O1-S2-C4-C5 60°; O1-S2-C10-C11 -158°; S2 on C4 equatorial; S2 on C10 equatorial; C18 on C10 axial; C16 on C15 equatorial | 0.0 |
| 2 | O1-S2-C4-C5 -55°; O1-S2-C10-C11 28°; S2 on C4 equatorial; S2 on C10 equatorial; C18 on C10 axial; C16 on C15 equatorial | 3.8 |
| 3 | O1-S2-C4-C5 -49°; O1-S2-C10-C11 -68°; S2 on C4 equatorial; S2 on C10 equatorial; C18 on C10 axial; C16 on C15 equatorial | 6.1 |
| 4 | O1-S2-C4-C5 74°; O1-S2-C10-C11 176° | 6.3 |
| 5 | O1-S2-C4-C5 -170°; O1-S2-C10-C11 -161°; S2 on C4 equatorial; S2 on C10 equatorial; C18 on C10 axial; C16 on C15 equatorial | 8.1 |

O=S(=O)(C1CCCCC1)[C@]12CCN[C@H]1[C@@H]1CCCCC[C@H]1CC2

| conformer | shape | relative energy (kJ/mol) |
| --- | --- | --- |
| 1 | O1-S2-C4-C5 -80°; O1-S2-C10-C11 -54°; S2 on C4 equatorial; S2 on C10 equatorial; C11 on C10 axial; N13 on C14 equatorial; C16 on C15 equatorial; C20 on C21 equatorial | 0.0 |
| 2 | O1-S2-C4-C5 67°; O1-S2-C10-C11 32° | 4.4 |
| 3 | O1-S2-C4-C5 66°; O1-S2-C10-C11 32°; S2 on C4 equatorial; S2 on C10 equatorial; C11 on C10 axial; N13 on C14 equatorial; C16 on C15 equatorial; C20 on C21 equatorial | 4.7 |
| 4 | O1-S2-C4-C5 62°; O1-S2-C10-C11 -37° | 8.7 |
| 5 | O1-S2-C4-C5 155°; O1-S2-C10-C11 174° | 11.8 |